Reaction enthalpies from bond strengths, computed (isolated molecules, 298.15 K, bond dissociation enthalpies in kcal/mol, ±0.5 kcal/mol)

O=C(CCF)NCBr + ammonia (N) → NCF + CC(=O)NCBr: ΔH 1.8 kcal/mol
  broken: C-C in O=C(CCF)NCBr 88.6, N-H in ammonia (N) 107.2
  formed: C-N in NCF 95.8, C-H in CC(=O)NCBr 98.2